Geometry and vibrations (computed, gas phase, Å, at the energy minimum)

N#C[C@@H](C=O)/C=C\C(=O)O, C6H5NO3

15
N#C[C@@H](C=O)/C=C\C(=O)O
N -3.539 -1.187 -0.077
C -2.430 -0.887 0.057
C -1.016 -0.548 0.222
C -0.227 -1.844 0.497
O 0.811 -2.113 -0.034
C -0.480 0.215 -0.954
C 0.604 0.995 -0.930
C 1.400 1.246 0.287
O 1.175 0.811 1.391
O 2.443 2.053 0.025
H -0.905 0.036 1.138
H -0.696 -2.502 1.246
H -0.998 0.079 -1.894
H 0.941 1.481 -1.833
H 2.917 2.167 0.858

Vibrational wavenumbers, cm⁻¹: 31, 56, 84, 124, 160, 192, 255, 334, 357, 466, 516, 560, 582, 640, 709, 752, 808, 839, 912, 997, 1013, 1034, 1108, 1179, 1243, 1250, 1274, 1345, 1406, 1461, 1699, 1789, 1800, 2295, 2974, 3065, 3188, 3219, 3771
Zero-point energy: 2.820 eV
Entropy at 298.15 K (vibrations below 60 cm^-1 counted as 60): 415.9 J/(mol K)
Rotational constants (GHz): 2.565, 0.808, 0.720

N#C[C@@H](C=O)/C=C/O, C5H5NO2

13
N#C[C@@H](C=O)/C=C/O
N 1.807 -2.061 0.743
C 1.261 -1.042 0.775
C 0.591 0.257 0.762
C 1.461 1.275 0.022
O 1.594 2.406 0.402
C -0.743 0.207 0.059
C -1.195 -0.860 -0.601
O -2.370 -0.940 -1.265
H 0.474 0.611 1.787
H 1.911 0.910 -0.917
H -1.317 1.125 0.095
H -0.647 -1.790 -0.650
H -2.828 -0.097 -1.212

Vibrational wavenumbers, cm⁻¹: 68, 91, 129, 171, 217, 307, 357, 450, 462, 470, 525, 694, 814, 914, 976, 986, 1058, 1093, 1160, 1242, 1252, 1329, 1350, 1406, 1408, 1719, 1788, 2297, 2964, 3080, 3170, 3211, 3818
Zero-point energy: 2.540 eV
Entropy at 298.15 K (vibrations below 60 cm^-1 counted as 60): 379.6 J/(mol K)
Rotational constants (GHz): 2.624, 1.434, 0.979

N#C[C@@H](C=O)/C=C\c1ccncc1, C10H8N2O

21
N#C[C@@H](C=O)/C=C\c1ccncc1
N -1.542 2.176 -2.622
C -1.634 1.461 -1.718
C -1.769 0.560 -0.569
C -3.213 0.629 -0.063
O -3.850 -0.347 0.226
C -1.349 -0.849 -0.883
C -0.174 -1.392 -0.553
C 0.943 -0.717 0.127
C 1.379 0.563 -0.216
C 2.438 1.127 0.486
N 3.082 0.516 1.482
C 2.673 -0.718 1.792
C 1.631 -1.371 1.150
H -1.145 0.976 0.230
H -3.625 1.646 0.034
H -2.099 -1.458 -1.369
H -0.031 -2.444 -0.769
H 0.933 1.104 -1.039
H 2.790 2.118 0.230
H 3.210 -1.208 2.595
H 1.351 -2.372 1.448

Vibrational wavenumbers, cm⁻¹: 32, 46, 70, 98, 132, 169, 206, 249, 272, 385, 408, 464, 478, 515, 579, 618, 673, 717, 733, 768, 791, 840, 876, 894, 986, 992, 1004, 1006, 1011, 1033, 1092, 1107, 1114, 1220, 1235, 1244, 1260, 1279, 1287, 1361, 1408, 1434, 1446, 1530, 1596, 1643, 1701, 1793, 2289, 2971, 3032, 3165, 3176, 3177, 3196, 3197, 3200
Zero-point energy: 4.290 eV
Entropy at 298.15 K (vibrations below 60 cm^-1 counted as 60): 451.6 J/(mol K)
Rotational constants (GHz): 1.455, 0.469, 0.402

N#C/C=C\[C@@H](C=O)C1CC1, C8H9NO

19
N#C/C=C\[C@@H](C=O)C1CC1
N -2.877 1.714 -0.621
C -1.755 1.952 -0.783
C -0.363 2.227 -0.970
C 0.559 1.259 -0.925
C 0.263 -0.180 -0.658
C 1.053 -1.094 -1.570
O 1.905 -0.722 -2.338
C 0.585 -0.555 0.778
C -0.141 -1.708 1.417
C -0.437 -0.298 1.846
H -0.092 3.257 -1.144
H 1.597 1.524 -1.078
H -0.799 -0.388 -0.822
H 0.817 -2.166 -1.458
H 1.622 -0.420 1.057
H 0.413 -2.342 2.092
H -0.889 -2.215 0.826
H -0.081 0.022 2.813
H -1.379 0.133 1.537

Vibrational wavenumbers, cm⁻¹: 36, 69, 74, 122, 154, 191, 256, 322, 347, 371, 438, 561, 642, 716, 761, 784, 830, 838, 900, 937, 948, 977, 994, 1043, 1059, 1088, 1139, 1140, 1166, 1204, 1224, 1239, 1273, 1322, 1404, 1410, 1434, 1477, 1517, 1677, 1777, 2272, 2945, 3034, 3146, 3150, 3159, 3191, 3214, 3234, 3247
Zero-point energy: 4.120 eV
Entropy at 298.15 K (vibrations below 60 cm^-1 counted as 60): 420.1 J/(mol K)
Rotational constants (GHz): 1.512, 1.129, 0.754